Bonds broken and formed (calculated, isolated molecules, 298.15 K, bond dissociation enthalpies in kJ/mol, ±1.8 kJ/mol)

C=CC(Br)C=O + F -> C=CC(F)Br + C=O: ΔH 75.0 kJ/mol
  broken: C-C in C=CC(Br)C=O 279.2, F-H in F 570.3
  formed: C-F in C=CC(F)Br 406.0, C-H in C=O 368.5